Tautomeric equilibria (calculated, gas phase, 298.15 K, from a machine-learned potential, ±0.02 eV):

| tautomer A | tautomer B | ΔH (A to B) (eV) | ΔG (A to B) (eV) | B at equilibrium (%) |
| --- | --- | --- | --- | --- |
| COC(=O)C1N=CC(N(C)C)=N1 | COC(=O)c1nc(N(C)C)c[nH]1 | -0.623 | -0.603 | >99 |
| COC(O)=C1N=CC(N(C)C)=N1 | COC(=O)c1nc(N(C)C)c[nH]1 | -0.868 | -0.880 | >99 |
| COC(=O)c1ncc(N(C)C)[nH]1 | COC(=O)c1nc(N(C)C)c[nH]1 | -0.109 | -0.107 | 98 |